**Enthalpies of homolysis of COCC(=O)N(C)CCl, computed (gas phase, 298.15 K, from a machine-learned potential, ±2 kJ/mol)**

| bond | radicals formed | enthalpy of homolysis (kJ/mol) |
| --- | --- | --- |
| C-H | [CH2]OCC(=O)N(C)CCl + [H] | 407 |
| C-H | COCC(=O)N(C)[CH]Cl + [H] | 401 |
| C-H | [CH2]N(CCl)C(=O)COC + [H] | 400 |
| C-N | COCC(=O)[N]CCl + [CH3] | 394 |
| C-N | COC[C]=O + C[N]CCl | 386 |
| C-N | C[N]C(=O)COC + [CH2]Cl | 380 |
| C-H | CO[CH]C(=O)N(C)CCl + [H] | 374 |
| C-O | [CH3] + CN(CCl)C(=O)C[O] | 352 |
| C-C | [CH2]OC + CN([C]=O)CCl | 343 |
| C-O | C[O] + [CH2]C(=O)N(C)CCl | 338 |
| C-Cl | [CH2]N(C)C(=O)COC + [Cl] | 331 |